Conformers, calculated (gas phase, atoms numbered as in the SMILES, hydrogens last, machine-learned potential, ±0.4 kJ/mol):

COC(=O)c1nc(C(F)(F)F)co1:

conformer: shape | relative energy (kJ/mol)
1: C1-O2-C3-O4 0°; O2-C3-C5-N6 0°; N6-C7-C8-F9 -60° | 0.00
2: C1-O2-C3-O4 0°; O2-C3-C5-N6 -180°; N6-C7-C8-F9 61° | 3.31
3: C1-O2-C3-O4 172°; O2-C3-C5-N6 -19°; N6-C7-C8-F9 177° | 29.39

COC(=O)c1nc(C=O)co1:

1: C1-O2-C3-O4 0°; O2-C3-C5-N6 0°; N6-C7-C8-O9 -180° | 0.00
2: C1-O2-C3-O4 0°; O2-C3-C5-N6 179°; N6-C7-C8-O9 -179° | 2.62
3: C1-O2-C3-O4 0°; O2-C3-C5-N6 0°; N6-C7-C8-O9 0° | 10.02
4: C1-O2-C3-O4 0°; O2-C3-C5-N6 -180°; N6-C7-C8-O9 0° | 14.13
5: C1-O2-C3-O4 171°; O2-C3-C5-N6 -21°; N6-C7-C8-O9 180° | 30.61

COC(=O)c1nc(CN)co1:

1: C1-O2-C3-O4 0°; O2-C3-C5-N6 -1°; N6-C7-C8-N9 -58°; C7-C8-N9-H17 -59° | 0.00
2: C1-O2-C3-O4 0°; O2-C3-C5-N6 -3°; N6-C7-C8-N9 -166°; C7-C8-N9-H17 73° | 0.88
3: C1-O2-C3-O4 0°; O2-C3-C5-N6 -176°; N6-C7-C8-N9 -56°; C7-C8-N9-H17 -60° | 2.43
4: C1-O2-C3-O4 0°; O2-C3-C5-N6 -1°; N6-C7-C8-N9 -61°; C7-C8-N9-H17 56° | 3.06

COC(=O)c1nc(CO)co1:

1: C1-O2-C3-O4 0°; O2-C3-C5-N6 -2°; N6-C7-C8-O9 55°; C7-C8-O9-H17 -50° | 0.00
2: C1-O2-C3-O4 0°; O2-C3-C5-N6 -177°; N6-C7-C8-O9 -57°; C7-C8-O9-H17 52° | 2.19
3: C1-O2-C3-O4 0°; O2-C3-C5-N6 0°; N6-C7-C8-O9 -180°; C7-C8-O9-H17 179° | 2.98
4: C1-O2-C3-O4 0°; O2-C3-C5-N6 -180°; N6-C7-C8-O9 180°; C7-C8-O9-H17 -180° | 5.14

COC(=O)c1nc(N(C)C)co1:

1: C1-O2-C3-O4 -1°; O2-C3-C5-N6 -3°; N6-C7-N8-C9 37° | 0.00
2: C1-O2-C3-O4 0°; O2-C3-C5-N6 -177°; N6-C7-N8-C9 -36° | 2.05
3: C1-O2-C3-O4 172°; O2-C3-C5-N6 -15°; N6-C7-N8-C9 -39° | 29.38

COc1coc(C(F)(F)F)n1:

1: C1-O2-C3-C4 -180°; O5-C6-C7-F8 -60° | 0.00
2: C1-O2-C3-C4 0°; O5-C6-C7-F8 -180° | 1.93